# Calculated conformers (gas phase, atoms numbered as in the SMILES, hydrogens last, from a machine-learned potential, ±0.1 kcal/mol)

## CN(C)c1cc(C(F)(F)F)cc2c(NC3CCCC3)nncc12

conformer: shape, ΔE (kcal/mol)
1: C1-N2-C4-C5 115°; C5-C6-C7-F8 -171°; C12-C13-N14-C15 -174°; C13-N14-C15-C16 -77°, 0.00
2: C1-N2-C4-C5 115°; C5-C6-C7-F8 179°; C12-C13-N14-C15 -174°; C13-N14-C15-C16 -80°, 0.19
3: C1-N2-C4-C5 -115°; C5-C6-C7-F8 176°; C12-C13-N14-C15 -171°; C13-N14-C15-C16 166°, 0.25
4: C1-N2-C4-C5 -15°; C5-C6-C7-F8 -180°; C12-C13-N14-C15 -178°; C13-N14-C15-C16 54°, 1.20

## C=C(/C=C/CCO)c1ccc(F)cc1

1: C1-C2-C3-C4 -169°; C3-C4-C5-C6 -104°; C4-C5-C6-O7 64°; C5-C6-O7-H23 -53°; C1-C2-C8-C9 53°, 0.00
2: C1-C2-C3-C4 170°; C3-C4-C5-C6 115°; C4-C5-C6-O7 176°; C5-C6-O7-H23 178°; C1-C2-C8-C9 -54°, 1.36
3: C1-C2-C3-C4 -169°; C3-C4-C5-C6 123°; C4-C5-C6-O7 -58°; C5-C6-O7-H23 -58°; C1-C2-C8-C9 51°, 1.37
4: C1-C2-C3-C4 -178°; C3-C4-C5-C6 -121°; C4-C5-C6-O7 -64°; C5-C6-O7-H23 176°; C1-C2-C8-C9 87°, 2.01
5: C1-C2-C3-C4 -180°; C3-C4-C5-C6 -115°; C4-C5-C6-O7 180°; C5-C6-O7-H23 63°; C1-C2-C8-C9 -92°, 2.10

## CCC(=O)CC(=O)C(F)(F)F

1: C1-C2-C3-O4 -6°; C2-C3-C5-C6 -78°; C3-C5-C6-O7 0°; C5-C6-C8-F9 174°, 0.00
2: C1-C2-C3-O4 -2°; C2-C3-C5-C6 -78°; C3-C5-C6-O7 8°; C5-C6-C8-F9 -54°, 0.01
3: C1-C2-C3-O4 -3°; C2-C3-C5-C6 175°; C3-C5-C6-O7 96°; C5-C6-C8-F9 38°, 0.01
4: C1-C2-C3-O4 8°; C2-C3-C5-C6 75°; C3-C5-C6-O7 -73°; C5-C6-C8-F9 63°, 0.30
5: C1-C2-C3-O4 1°; C2-C3-C5-C6 -57°; C3-C5-C6-O7 88°; C5-C6-C8-F9 175°, 0.46

18
CCC(=O)CC(=O)C(F)(F)F conformer 1, 0.00 kcal/mol
C 0.71 -0.89 2.77
C 0.86 -0.57 1.29
C -0.38 -0.87 0.49
O -1.36 -1.41 0.95
C -0.36 -0.45 -0.97
C -0.60 1.03 -1.12
O -0.79 1.80 -0.22
C -0.59 1.55 -2.58
F -0.93 2.82 -2.65
F 0.64 1.40 -3.08
F -1.42 0.83 -3.33
H 0.47 -1.94 2.91
H -0.11 -0.31 3.20
H 1.62 -0.66 3.31
H 1.68 -1.13 0.84
H 1.10 0.49 1.14
H 0.60 -0.69 -1.44
H -1.14 -0.99 -1.51

18
CCC(=O)CC(=O)C(F)(F)F conformer 2, 0.01 kcal/mol
C -0.58 0.54 -2.92
C 0.00 -0.11 -1.68
C 0.20 0.85 -0.54
O -0.05 2.03 -0.62
C 0.73 0.28 0.77
C -0.35 -0.43 1.55
O -1.46 -0.67 1.15
C 0.06 -0.86 2.97
F 1.18 -1.59 2.92
F -0.88 -1.57 3.56
F 0.31 0.22 3.72
H -0.70 -0.19 -3.71
H 0.08 1.34 -3.27
H -1.54 0.99 -2.70
H 0.97 -0.57 -1.88
H -0.64 -0.92 -1.31
H 1.13 1.09 1.38
H 1.54 -0.43 0.59

18
CCC(=O)CC(=O)C(F)(F)F conformer 3, 0.01 kcal/mol
C 1.96 -1.61 -1.47
C 0.52 -1.16 -1.30
C 0.39 0.02 -0.37
O 1.32 0.52 0.21
C -1.03 0.58 -0.20
C -1.04 1.67 0.83
O -0.96 2.84 0.58
C -1.20 1.21 2.29
F -0.55 0.08 2.53
F -0.79 2.13 3.15
F -2.50 0.98 2.52
H 2.39 -1.91 -0.52
H 2.01 -2.45 -2.16
H 2.57 -0.80 -1.87
H 0.07 -0.89 -2.25
H -0.10 -1.96 -0.89
H -1.70 -0.23 0.07
H -1.36 0.99 -1.15

18
CCC(=O)CC(=O)C(F)(F)F conformer 4, 0.30 kcal/mol
C 0.36 -0.38 -2.81
C 0.89 -0.23 -1.40
C -0.01 -0.84 -0.36
O -0.98 -1.51 -0.63
C 0.36 -0.58 1.11
C -0.00 0.84 1.49
O 0.59 1.82 1.12
C -1.24 0.99 2.40
F -1.01 0.39 3.57
F -1.53 2.26 2.63
F -2.29 0.40 1.83
H -0.60 0.11 -2.91
H 0.22 -1.43 -3.06
H 1.05 0.05 -3.52
H 1.05 0.81 -1.13
H 1.87 -0.71 -1.28
H -0.16 -1.30 1.73
H 1.44 -0.67 1.23

## CC(=O)NCNC(=O)[C@H](N)S

1: C1-C2-N4-C5 174°; C2-N4-C5-N6 -72°; N4-C5-N6-C7 -69°; C5-N6-C7-O8 -6°; N6-C7-C9-N10 -20°, 0.00
2: C1-C2-N4-C5 175°; C2-N4-C5-N6 -72°; N4-C5-N6-C7 -70°; C5-N6-C7-O8 -5°; N6-C7-C9-N10 -21°, 0.05
3: C1-C2-N4-C5 172°; C2-N4-C5-N6 -72°; N4-C5-N6-C7 -66°; C5-N6-C7-O8 -6°; N6-C7-C9-N10 -25°, 1.21
4: C1-C2-N4-C5 173°; C2-N4-C5-N6 -74°; N4-C5-N6-C7 -69°; C5-N6-C7-O8 -5°; N6-C7-C9-N10 143°, 1.53
5: C1-C2-N4-C5 174°; C2-N4-C5-N6 -69°; N4-C5-N6-C7 -73°; C5-N6-C7-O8 -6°; N6-C7-C9-N10 -145°, 2.42

## CCO[C@H]1CCC[C@H]1C(=O)Nc1ccncn1

1: C1-C2-O3-C4 177°; C2-O3-C4-C5 87°; C7-C8-C9-O10 -94°; C8-C9-N11-C12 -180°; C9-N11-C12-C13 4°; hydrogen bond N11-H···O3 1.86 Å, 0.00
2: C1-C2-O3-C4 87°; C2-O3-C4-C5 89°; C7-C8-C9-O10 -97°; C8-C9-N11-C12 179°; C9-N11-C12-C13 6°; hydrogen bond N11-H···O3 1.89 Å, 0.95
3: C1-C2-O3-C4 174°; C2-O3-C4-C5 64°; C7-C8-C9-O10 -21°; C8-C9-N11-C12 -179°; C9-N11-C12-C13 -9°; hydrogen bond N11-H···O3 1.88 Å, 1.08
4: C1-C2-O3-C4 176°; C2-O3-C4-C5 69°; C7-C8-C9-O10 -5°; C8-C9-N11-C12 -179°; C9-N11-C12-C13 -10°; hydrogen bond N11-H···O3 2.04 Å, 1.12
5: C1-C2-O3-C4 -84°; C2-O3-C4-C5 160°; C7-C8-C9-O10 -38°; C8-C9-N11-C12 176°; C9-N11-C12-C13 0°; hydrogen bond N11-H···O3 1.85 Å, 2.68

## C[Si](C)(C)[C@H]1NCC[C@H]2NCN[C@@H](S(C)(=O)=O)[C@]2(O)N1

1: C1-Si2-C5-N6 157°; N12-C13-S14-C15 -34°; C13-C18-O19-H45 -54°; C8 on C9 equatorial; S14 on C13 equatorial; O19 on C18 axial; N20 on C18 equatorial; hydrogen bond O19-H···O16 1.90 Å, 0.00
2: C1-Si2-C5-N6 163°; N12-C13-S14-C15 -72°; C13-C18-O19-H45 -142°; C8 on C9 equatorial; S14 on C13 equatorial; O19 on C18 axial; N20 on C18 equatorial; hydrogen bond N20-H···O17 2.01 Å, 1.58
3: C1-Si2-C5-N6 -77°; N12-C13-S14-C15 42°; C13-C18-O19-H45 -146°; C8 on C9 equatorial; S14 on C13 equatorial; O19 on C18 axial; N20 on C18 equatorial; hydrogen bond N20-H···O16 1.94 Å, 2.49
4: C1-Si2-C5-N6 176°; N12-C13-S14-C15 46°; C13-C18-O19-H45 87°; C8 on C9 equatorial; S14 on C13 equatorial; O19 on C18 axial; N20 on C18 equatorial; hydrogen bond O19-H···N10 2.12 Å; hydrogen bond N20-H···O17 1.98 Å, 3.75